Distorted molecules, calculated positions (Å) and forces (eV/Å, ±0.009). Atoms in the order of the SMILES, hydrogens last

**C=CCS/C=C\CO**

Energy above the relaxed shape: 1.254 eV

Positions:
C1 -1.445 -0.780 2.811
C2 -1.326 0.436 2.296
C3 -1.790 0.671 0.899
S4 -0.401 1.388 -0.211
C5 0.617 -0.084 -0.179
C6 1.531 -0.417 -1.165
C7 1.689 0.367 -2.497
O8 1.799 -0.466 -3.537
H9 -1.651 -1.643 2.274
H10 -0.959 -0.955 3.872
H11 -0.889 1.191 2.782
H12 -2.431 1.534 0.927
H13 -2.137 -0.170 0.518
H14 0.608 -0.731 0.690
H15 2.151 -1.251 -1.060
H16 2.637 0.916 -2.459
H17 0.918 1.111 -2.512
H18 0.893 -0.939 -3.638

Forces:
C1 2.682 0.649 3.860
C2 -1.498 -2.868 -2.655
C3 3.071 4.742 1.696
S4 -0.341 -1.839 0.961
C5 1.733 -0.195 -1.860
C6 -2.365 2.664 0.167
C7 1.185 0.735 3.954
O8 -2.823 -2.889 -2.750
H9 -0.900 -1.266 -0.956
H10 -1.322 0.259 -2.124
H11 1.346 2.821 1.975
H12 -0.854 -0.021 -0.377
H13 -1.899 -3.427 -2.132
H14 -0.360 0.303 0.235
H15 0.756 -1.213 0.291
H16 -0.100 0.020 0.111
H17 -0.786 0.426 -0.507
H18 2.474 1.098 0.112

Bond to hydrogen, length, relaxed length, force on H away from its neighbour:
C1–H9 1.037 1.082 1.727
C1–H10 1.180 1.080 -2.493
C2–H11 0.999 1.083 3.683
C3–H12 1.075 1.090 0.482
C3–H13 0.986 1.089 4.414
C5–H14 1.083 1.084 0.011
C6–H15 1.045 1.084 1.447
C7–H16 1.096 1.089 -0.073
C7–H17 1.072 1.094 0.868
O8–H18 1.027 0.959 -2.699

**C#CCCC(=O)CNC(C)=O**

Energy above the relaxed shape: 0.502 eV

Positions:
C1 4.640 2.144 1.436
C2 3.912 1.315 1.120
C3 2.909 0.282 0.711
C4 1.550 0.888 0.459
C5 0.525 -0.169 0.081
O6 0.789 -1.361 -0.039
C7 -0.879 0.352 -0.180
N8 -1.735 -0.776 -0.561
C9 -3.059 -0.553 -0.810
C10 -3.793 -1.798 -1.208
O11 -3.527 0.562 -0.732
H12 5.359 2.875 1.727
H13 2.871 -0.481 1.505
H14 3.293 -0.246 -0.176
H15 1.571 1.654 -0.242
H16 1.173 1.359 1.387
H17 -0.885 1.097 -0.968
H18 -1.255 0.827 0.757
H19 -1.269 -1.671 -0.594
H20 -4.256 -1.663 -2.177
H21 -3.252 -2.652 -1.189
H22 -4.654 -1.894 -0.500

Forces:
C1 4.594 4.977 1.930
C2 -5.146 -5.470 -2.183
C3 1.463 0.108 0.316
C4 -0.599 -1.703 1.978
C5 0.089 -0.518 -0.606
O6 -0.123 1.245 0.274
C7 -0.609 -1.024 0.640
N8 0.553 1.019 0.382
C9 1.322 -0.759 -0.189
C10 -3.230 2.533 0.726
O11 -0.496 0.260 0.004
H12 -0.187 -0.102 -0.051
H13 -0.175 0.278 -0.284
H14 -0.258 0.246 0.229
H15 0.050 1.315 -1.497
H16 0.154 -0.131 -0.283
H17 0.120 0.259 -0.019
H18 0.201 -0.172 -0.675
H19 -0.300 0.059 -0.046
H20 0.081 0.095 -0.226
H21 1.835 -2.480 0.075
H22 0.661 -0.035 -0.490

Bond to hydrogen, length, relaxed length, force on H away from its neighbour:
C1–H12 1.066 1.062 -0.210
C3–H13 1.102 1.090 -0.391
C3–H14 1.101 1.089 -0.392
C4–H15 1.039 1.092 1.981
C4–H16 1.107 1.092 -0.345
C7–H17 1.084 1.093 0.191
C7–H18 1.116 1.094 -0.708
N8–H19 1.010 1.007 -0.189
C10–H20 1.082 1.087 0.180
C10–H21 1.011 1.088 3.078
C10–H22 1.119 1.087 -0.816